Computed geometry and vibrations (isolated molecules, Å, at the energy minimum)

**C=C[C@H](OC(=O)CP(C)C)C(F)(F)F, C8H12F3O2P**

26
C8H12F3O2P
C 0.405 -2.741 -0.649
C -0.562 -2.094 -0.003
C -1.437 -1.091 -0.682
O -1.246 0.211 -0.123
C -0.321 0.981 -0.756
O 0.280 0.615 -1.734
C -0.135 2.280 -0.050
P 1.335 2.317 1.096
C 2.681 1.874 -0.066
C 1.142 0.711 1.964
C -2.913 -1.393 -0.491
F -3.255 -1.428 0.798
F -3.676 -0.479 -1.089
F -3.205 -2.581 -1.023
H 1.038 -3.452 -0.139
H 0.586 -2.567 -1.700
H -0.737 -2.251 1.054
H -1.238 -1.065 -1.752
H 0.033 3.059 -0.793
H -1.018 2.525 0.536
H 3.597 1.747 0.512
H 2.474 0.961 -0.622
H 2.840 2.688 -0.771
H 1.139 -0.141 1.284
H 0.218 0.711 2.541
H 1.974 0.602 2.659

Harmonic vibrations (cm^-1): 20, 42, 49, 61, 72, 85, 149, 151, 192, 206, 216, 237, 258, 273, 311, 325, 347, 369, 434, 479, 552, 575, 582, 660, 679, 703, 728, 746, 783, 795, 844, 883, 921, 932, 956, 971, 975, 985, 1014, 1076, 1136, 1161, 1202, 1214, 1232, 1282, 1304, 1324, 1325, 1338, 1352, 1398, 1455, 1463, 1468, 1472, 1478, 1482, 1698, 1785, 3031, 3035, 3080, 3112, 3120, 3125, 3129, 3130, 3145, 3152, 3181, 3248
Zero-point energy: 513 kJ/mol
Entropy at 298.15 K (vibrations below 60 cm^-1 counted as 60): 537.4 J/(mol K)
Rotational constants (GHz): 1.101, 0.330, 0.311

**C=C[C@H](OC(=O)CP(C)C)SC, C8H15O2PS**

27
C8H15O2PS
C -0.994 2.319 1.585
C -0.655 1.073 1.906
C 0.691 0.503 1.600
O 0.559 -0.564 0.632
C 0.733 -0.204 -0.663
O 1.006 0.917 -1.016
C 0.503 -1.363 -1.576
P -1.201 -1.411 -2.329
C -1.260 0.229 -3.146
C -2.239 -1.053 -0.857
S 1.410 -0.179 3.095
C 3.033 -0.607 2.442
H -1.974 2.709 1.814
H -0.296 2.973 1.080
H -1.357 0.408 2.396
H 1.347 1.262 1.181
H 1.206 -1.299 -2.406
H 0.653 -2.302 -1.048
H -0.978 1.043 -2.479
H -0.596 0.233 -4.009
H -2.278 0.388 -3.504
H -1.986 -0.105 -0.381
H -3.280 -1.019 -1.177
H -2.134 -1.855 -0.128
H 2.943 -1.360 1.664
H 3.609 -1.012 3.269
H 3.536 0.277 2.056

Harmonic vibrations (cm^-1): 17, 38, 49, 69, 74, 96, 142, 154, 174, 186, 210, 221, 243, 256, 285, 319, 334, 371, 407, 482, 577, 660, 677, 704, 728, 742, 782, 796, 844, 855, 907, 928, 947, 960, 972, 975, 983, 987, 1003, 1015, 1133, 1176, 1214, 1255, 1287, 1318, 1324, 1338, 1350, 1359, 1453, 1463, 1464, 1468, 1475, 1479, 1481, 1493, 1692, 1770, 3030, 3034, 3049, 3076, 3109, 3119, 3123, 3128, 3130, 3140, 3141, 3150, 3152, 3169, 3245
Zero-point energy: 574 kJ/mol
Entropy at 298.15 K (vibrations below 60 cm^-1 counted as 60): 533.7 J/(mol K)
Rotational constants (GHz): 1.185, 0.398, 0.359

**C=C[C@H](OC(=O)CP(C)C)c1cccs1, C11H15O2PS**

30
C11H15O2PS
C 2.282 -3.403 1.177
C 1.144 -2.745 0.973
C 1.097 -1.380 0.366
O 0.412 -0.534 1.330
C 0.740 0.775 1.291
O 1.586 1.230 0.559
C -0.106 1.572 2.228
P -1.535 2.442 1.406
C -2.153 1.128 0.283
C -0.643 3.481 0.187
C 0.374 -1.321 -0.943
C 0.673 -0.518 -2.010
C -0.263 -0.642 -3.072
C -1.258 -1.534 -2.785
S -1.058 -2.230 -1.236
H 3.236 -2.965 0.919
H 2.287 -4.397 1.601
H 0.192 -3.190 1.238
H 2.102 -0.988 0.223
H 0.507 2.348 2.683
H -0.515 0.932 3.008
H -2.503 0.275 0.863
H -3.002 1.530 -0.270
H -1.401 0.785 -0.430
H -0.116 4.282 0.704
H 0.072 2.911 -0.406
H -1.383 3.935 -0.472
H 1.521 0.149 -2.010
H -0.202 -0.099 -4.002
H -2.087 -1.828 -3.405

Harmonic vibrations (cm^-1): 25, 44, 50, 60, 67, 87, 132, 152, 180, 188, 211, 223, 232, 258, 285, 320, 332, 362, 426, 465, 522, 579, 584, 648, 669, 687, 710, 716, 728, 738, 779, 784, 798, 843, 855, 877, 916, 923, 924, 953, 957, 958, 974, 1007, 1018, 1061, 1099, 1135, 1183, 1212, 1215, 1244, 1286, 1312, 1322, 1323, 1336, 1346, 1404, 1454, 1461, 1466, 1468, 1476, 1478, 1479, 1575, 1699, 1769, 3029, 3034, 3077, 3103, 3116, 3123, 3128, 3131, 3142, 3149, 3163, 3216, 3229, 3245, 3254
Zero-point energy: 623 kJ/mol
Entropy at 298.15 K (vibrations below 60 cm^-1 counted as 60): 551.9 J/(mol K)
Rotational constants (GHz): 0.652, 0.374, 0.293

**C=C[C@H](OC(=O)CS(C)(=O)=O)[N+](=O)[O-], C6H9NO6S**

23
C6H9NO6S
C -0.360 -2.799 -1.874
C -1.474 -2.324 -1.329
C -1.496 -1.211 -0.334
O -0.204 -0.877 0.063
C -0.091 0.298 0.721
O -1.013 1.030 0.953
C 1.339 0.575 1.082
S 2.044 1.770 -0.053
C 1.257 3.282 0.393
O 1.615 1.401 -1.369
O 3.435 1.863 0.263
N -2.293 -1.674 0.889
O -3.480 -1.849 0.679
O -1.708 -1.841 1.937
H -0.409 -3.594 -2.602
H 0.611 -2.403 -1.618
H -2.450 -2.708 -1.589
H -2.048 -0.340 -0.680
H 1.405 0.978 2.089
H 1.965 -0.308 0.980
H 1.607 4.016 -0.329
H 0.180 3.157 0.329
H 1.568 3.557 1.397

Harmonic vibrations (cm^-1): 19, 35, 50, 74, 92, 93, 138, 164, 195, 217, 256, 277, 325, 349, 352, 390, 454, 471, 500, 580, 602, 621, 659, 714, 748, 811, 828, 909, 922, 948, 973, 984, 990, 1009, 1024, 1053, 1117, 1188, 1198, 1240, 1304, 1310, 1319, 1359, 1388, 1393, 1398, 1448, 1456, 1460, 1466, 1639, 1699, 1813, 3064, 3098, 3118, 3170, 3170, 3172, 3182, 3204, 3266
Zero-point energy: 433 kJ/mol
Entropy at 298.15 K (vibrations below 60 cm^-1 counted as 60): 512.3 J/(mol K)
Rotational constants (GHz): 1.265, 0.341, 0.301